Calculated bonds broken and formed (isolated molecules, 298.15 K, bond dissociation enthalpies in kJ/mol, ±2 kJ/mol):

CNc1cccc(OC(C)=O)c1 + hydrogen, [H][H] -> methane, C + CC(=O)Oc1cccc(N)c1
Broken: C-N in CNc1cccc(OC(C)=O)c1 304.0, H-H in hydrogen, [H][H] 435.4
Formed: C-H in methane, C 438.0, N-H in CC(=O)Oc1cccc(N)c1 382.3
ΔH = 739.4 - 820.3 = -80.9 kJ/mol